## Bond strengths (calculated, isolated molecules, 298.15 K, some bonds left out, ±0.5 kcal/mol)

### CC(=N)OCOC(C)=O

bond: radicals formed; bond dissociation enthalpy (kcal/mol)
C-H: CC(=N)O[CH]OC(C)=O + hydrogen atom ([H]); 100.1
C-H: [CH2]C(=O)OCOC(C)=N + hydrogen atom ([H]); 98.5
N-H: CC(=[N])OCOC(C)=O + hydrogen atom ([H]); 98.4
C-H: [CH2]C(=N)OCOC(C)=O + hydrogen atom ([H]); 96.5
C-O: CC(=N)OC[O] + acetyl radical (C[C]=O); 96.1
C-C: methyl radical ([CH3]) + CC(=O)OCO[C]=N; 96.0
C-O: C[C]=N + CC(=O)OC[O]; 94.6
C-C: CC(=N)OCO[C]=O + methyl radical ([CH3]); 93.6
C-O: [CH2]OC(C)=N + CC([O])=O; 89.5
C-O: CC(=N)[O] + [CH2]OC(C)=O; 80.8

### CC(=N)OCOc1ccccc1

C-H: CC(=N)OCOc1cc[c]cc1 + hydrogen atom ([H]); 113.6
C-H: CC(=N)OCOc1[c]cccc1 + hydrogen atom ([H]); 113.0
C-H: CC(=N)OCOc1c[c]ccc1 + hydrogen atom ([H]); 112.6
C-O: CC(=N)OC[O] + phenyl radical ([c]1ccccc1); 99.2
C-H: CC(=N)O[CH]Oc1ccccc1 + hydrogen atom ([H]); 98.4
N-H: CC(=[N])OCOc1ccccc1 + hydrogen atom ([H]); 98.3
C-H: [CH2]C(=N)OCOc1ccccc1 + hydrogen atom ([H]); 96.1
C-C: methyl radical ([CH3]) + N=[C]OCOc1ccccc1; 95.6
C-O: C[C]=N + [O]COc1ccccc1; 95.3
C-O: CC(=N)[O] + [CH2]Oc1ccccc1; 80.6
C-O: [CH2]OC(C)=N + phenoxy radical ([O]c1ccccc1); 68.9

### CC(=N)OCS(C)=O

C-H: [CH2]S(=O)COC(C)=N + hydrogen atom ([H]); 100.8
N-H: CC(=[N])OCS(C)=O + hydrogen atom ([H]); 99.4
C-H: CC(=N)O[CH]S(C)=O + hydrogen atom ([H]); 98.3
C-C: methyl radical ([CH3]) + CS(=O)CO[C]=N; 96.7
C-H: [CH2]C(=N)OCS(C)=O + hydrogen atom ([H]); 96.4
C-O: CC(=N)[O] + [CH2]S(C)=O; 76.8
C-S: CC(=N)OC[S]=O + methyl radical ([CH3]); 53.9
C-S: [CH2]OC(C)=N + C[S]=O; 50.4

### CC(=N)OC[SiH3]

N-H: CC(=[N])OC[SiH3] + hydrogen atom ([H]); 98.3
C-H: [CH2]C(=N)OC[SiH3] + hydrogen atom ([H]); 96.3
C-C: methyl radical ([CH3]) + N=[C]OC[SiH3]; 95.4
Si-H: CC(=N)OC[SiH2] + hydrogen atom ([H]); 92.7
C-H: CC(=N)O[CH][SiH3] + hydrogen atom ([H]); 90.9
C-O: C[C]=N + [O]C[SiH3]; 90.7
C-Si: [CH2]OC(C)=N + [SiH3]; 81.2
C-O: CC(=N)[O] + [CH2][SiH3]; 73.1

### CC(=N)OCc1ccc(C#N)cc1

C-C: CC(=N)OCc1cc[c]cc1 + [C]#N; 134.1
C-H: CC(=N)OCc1c[c]c(C#N)cc1 + hydrogen atom ([H]); 114.4
C-H: CC(=N)OCc1[c]cc(C#N)cc1 + hydrogen atom ([H]); 113.5
C-C: [CH2]OC(C)=N + N#Cc1cc[c]cc1; 102.2
N-H: CC(=[N])OCc1ccc(C#N)cc1 + hydrogen atom ([H]); 98.6
C-O: C[C]=N + N#Cc1ccc(C[O])cc1; 98.1
C-H: [CH2]C(=N)OCc1ccc(C#N)cc1 + hydrogen atom ([H]); 96.3
C-C: methyl radical ([CH3]) + N#Cc1ccc(CO[C]=N)cc1; 95.7
C-H: CC(=N)O[CH]c1ccc(C#N)cc1 + hydrogen atom ([H]); 84.3
C-O: CC(=N)[O] + [CH2]c1ccc(C#N)cc1; 66.4

### CC(=N)OCc1ccc(N)cc1

C-H: CC(=N)OCc1c[c]c(N)cc1 + hydrogen atom ([H]); 113.0
C-H: CC(=N)OCc1[c]cc(N)cc1 + hydrogen atom ([H]); 112.7
C-N: CC(=N)OCc1cc[c]cc1 + amino radical ([NH2]); 104.1
C-C: [CH2]OC(C)=N + Nc1cc[c]cc1; 102.3
C-O: C[C]=N + Nc1ccc(C[O])cc1; 97.8
N-H: CC(=[N])OCc1ccc(N)cc1 + hydrogen atom ([H]); 97.7
C-H: [CH2]C(=N)OCc1ccc(N)cc1 + hydrogen atom ([H]); 96.3
C-C: methyl radical ([CH3]) + N=[C]OCc1ccc(N)cc1; 94.4
N-H: CC(=N)OCc1ccc([NH])cc1 + hydrogen atom ([H]); 90.6
C-H: CC(=N)O[CH]c1ccc(N)cc1 + hydrogen atom ([H]); 87.5
C-O: CC(=N)[O] + [CH2]c1ccc(N)cc1; 66.3

### CC(=N)OCc1ccc([N+](=O)[O-])cc1

C-H: CC(=N)OCc1c[c]c([N+](=O)[O-])cc1 + hydrogen atom ([H]); 115.4
C-H: CC(=N)OCc1[c]cc([N+](=O)[O-])cc1 + hydrogen atom ([H]); 113.6
C-C: [CH2]OC(C)=N + O=[N+]([O-])c1cc[c]cc1; 102.4
N-H: CC(=[N])OCc1ccc([N+](=O)[O-])cc1 + hydrogen atom ([H]); 98.7
C-O: C[C]=N + [O]Cc1ccc([N+](=O)[O-])cc1; 98.2
C-H: [CH2]C(=N)OCc1ccc([N+](=O)[O-])cc1 + hydrogen atom ([H]); 96.3
C-C: methyl radical ([CH3]) + N=[C]OCc1ccc([N+](=O)[O-])cc1; 95.8
C-H: CC(=N)O[CH]c1ccc([N+](=O)[O-])cc1 + hydrogen atom ([H]); 84.0
C-N: CC(=N)OCc1cc[c]cc1 + O=[N+][O-]; 74.0
C-O: CC(=N)[O] + [CH2]c1ccc([N+](=O)[O-])cc1; 66.4

### CC(=N)OCc1ccccc1

C-H: CC(=N)OCc1[c]cccc1 + hydrogen atom ([H]); 112.7
C-H: CC(=N)OCc1cc[c]cc1 + hydrogen atom ([H]); 112.6
C-H: CC(=N)OCc1c[c]ccc1 + hydrogen atom ([H]); 112.5
C-C: [CH2]OC(C)=N + phenyl radical ([c]1ccccc1); 101.1
N-H: CC(=[N])OCc1ccccc1 + hydrogen atom ([H]); 98.0
C-O: C[C]=N + [O]Cc1ccccc1; 97.6
C-H: [CH2]C(=N)OCc1ccccc1 + hydrogen atom ([H]); 96.3
C-C: methyl radical ([CH3]) + N=[C]OCc1ccccc1; 94.9
C-H: CC(=N)O[CH]c1ccccc1 + hydrogen atom ([H]); 85.5
C-O: CC(=N)[O] + benzyl radical ([CH2]c1ccccc1); 66.8